## Reaction energies (calculated, isolated molecules, 298.15 K, ±0.03 eV)

{"reaction": "C#Cc1ncccc1C=O + NO (hydroxylamine) ⇌ C#Cc1ncccc1C=NO + O (water)", "type": "oxime formation", "reaction_enthalpy_ev": -0.593, "gibbs_energy_of_reaction_ev": -0.540, "log10_k": 9.1}
{"reaction": "C#Cc1ncccc1CC + C (methane) ⇌ C#Cc1ncccc1C + CC (ethane)", "type": "exchange of groups with methane", "reaction_enthalpy_ev": 0.111, "gibbs_energy_of_reaction_ev": 0.064, "log10_k": -1.1}